**Bonds broken and formed (calculated, gas phase, 298.15 K, bond dissociation enthalpies in kcal/mol, ±0.5 kcal/mol)**

CC(C)(C)C1COCO1 + hydrogen bromide (Br) → CC(C)(Br)C1COCO1 + methane (C)
Broken: C-C in CC(C)(C)C1COCO1 87.8, Br-H in hydrogen bromide (Br) 87.2
Formed: C-Br in CC(C)(Br)C1COCO1 71.9, C-H in methane (C) 104.7
ΔH = 175.0 - 176.6 = -1.6 kcal/mol

C#CCCON=O + chloromethane (CCl) → CCCON=O + chloroacetylene (C#CCl)
Broken: C-C in C#CCCON=O 125.5, C-Cl in chloromethane (CCl) 83.6
Formed: C-C in CCCON=O 90.9, C-Cl in chloroacetylene (C#CCl) 109.6
ΔH = 209.1 - 200.5 = 8.6 kcal/mol

CC(=O)CCN=O + hydrogen peroxide (OO) → O=NCCO + acetic acid (CC(=O)O)
Broken: C-C in CC(=O)CCN=O 83.7, O-O in hydrogen peroxide (OO) 50.1
Formed: C-O in O=NCCO 93.5, C-O in acetic acid (CC(=O)O) 109.3
ΔH = 133.8 - 202.8 = -69.0 kcal/mol